# Computed electron affinities of radicals (gas phase, 298.15 K, from a machine-learned potential, ±0.5 kcal/mol)

radical                         anion                            electron affinity (kcal/mol)
C=CC1[CH]C(=O)N(C(C)(C)C)CC1    C=CC1[CH-]C(=O)N(C(C)(C)C)CC1    35.0
C=CC1[CH]C(=O)N(C(C)C)CC1       C=CC1[CH-]C(=O)N(C(C)C)CC1       36.1
C=CC1[CH]C(=O)N(C=C)CC1         C=CC1[CH-]C(=O)N(C=C)CC1         43.7
C#CN1CCC(c2ccccc2)[CH]C1=O      C#CN1CCC(c2ccccc2)[CH-]C1=O      45.9
C#CN1CCC(N(C)C)[CH]C1=O         C#CN1CCC(N(C)C)[CH-]C1=O         46.5
C#CN1CCC(SC)[CH]C1=O            C#CN1CCC(SC)[CH-]C1=O            49.7
C#CN1CCC(OC([CH2])=O)CC1=O      C#CN1CCC(OC([CH2-])=O)CC1=O      50.5
C=CC1[CH]C(=O)N(C(N)=O)CC1      C=CC1[CH-]C(=O)N(C(N)=O)CC1      51.8
C=CC1[CH]C(=O)N(C=O)CC1         C=CC1[CH-]C(=O)N(C=O)CC1         53.0
C#CN1CCC(OC(C)=O)[CH]C1=O       C#CN1CCC(OC(C)=O)[CH-]C1=O       55.3
C#CN1CCC(F)[CH]C1=O             C#CN1CCC(F)[CH-]C1=O             56.2
C#CN1CCC([N+](=O)[O-])[CH]C1=O  C#CN1CCC([N+](=O)[O-])[CH-]C1=O  62.3
[C]#CN1CCC(N(C)C)CC1=O          [C-]#CN1CCC(N(C)C)CC1=O          63.5
[C]#CN1CCC(c2ccccc2)CC1=O       [C-]#CN1CCC(c2ccccc2)CC1=O       63.7
[C]#CN1CCC(SC)CC1=O             [C-]#CN1CCC(SC)CC1=O             65.4
[C]#CN1CCC(OC(C)=O)CC1=O        [C-]#CN1CCC(OC(C)=O)CC1=O        65.5
C=CC1CCN(C([NH])=O)C(=O)C1      C=CC1CCN(C([NH-])=O)C(=O)C1      66.8
[C]#CN1CCC(F)CC1=O              [C-]#CN1CCC(F)CC1=O              66.8
[C]#CN1CCC(Cl)CC1=O             [C-]#CN1CCC(Cl)CC1=O             68.1
[C]#CN1CCC([N+](=O)[O-])CC1=O   [C-]#CN1CCC([N+](=O)[O-])CC1=O   71.5